Calculated heats of reaction (gas phase, 298.15 K, machine-learned potential, ±0.8 kcal/mol)

reaction: heat of reaction (kcal/mol), Gibbs energy of reaction (kcal/mol)
CC(=O)Oc1ccc(CC(C)=NO)[nH]1 + water (O) → CC(=O)Cc1ccc(OC(C)=O)[nH]1 + hydroxylamine (NO): 11.4, 10.0
CN=C(C)Cc1ccc(OC(C)=O)[nH]1 + water (O) → CC(=O)Cc1ccc(OC(C)=O)[nH]1 + methylamine (CN): 1.0, -0.1
CC(=O)Oc1ccc(C)[nH]1 + acetone (CC(C)=O) → CC(=O)Cc1ccc(OC(C)=O)[nH]1 + methane (C): -2.5, 0.2
CC(=O)Cc1[nH]c(OC(C)=O)cc1[N+](=O)[O-] + water (O) → CC(=O)Cc1ccc(OC(C)=O)[nH]1 + nitric acid (O[N+](=O)[O-]): 32.8, 31.2
CC(=O)Nc1cc(Cl)c(C2CC2)[nH]1 + hydrogen chloride (Cl) → CC(=O)Nc1ccc(C2CC2)[nH]1 + chlorine (ClCl): 27.9, 27.5
CC(=O)Nc1cc([N+](=O)[O-])c(C2CC2)[nH]1 + water (O) → CC(=O)Nc1ccc(C2CC2)[nH]1 + nitric acid (O[N+](=O)[O-]): 32.0, 30.4
CCCc1ccc(NC(C)=O)[nH]1 → CC(=O)Nc1ccc(C2CC2)[nH]1 + hydrogen ([H][H]): 36.2, 28.3
acetic acid (CC(=O)O) + Nc1ccc(C2CC2)[nH]1 → CC(=O)Nc1ccc(C2CC2)[nH]1 + water (O): -6.3, -3.9
CC(=O)Nc1cc([N+](=O)[O-])c(Cc2ccccc2)[nH]1 + water (O) → CC(=O)Nc1ccc(Cc2ccccc2)[nH]1 + nitric acid (O[N+](=O)[O-]): 32.8, 31.3
CC(=O)Nc1ccc(C(Cl)c2ccccc2)[nH]1 + hydrogen chloride (Cl) → CC(=O)Nc1ccc(Cc2ccccc2)[nH]1 + chlorine (ClCl): 27.8, 27.1
CC(=O)Nc1ccc(Cc2cccc(Cl)c2)[nH]1 + hydrogen chloride (Cl) → CC(=O)Nc1ccc(Cc2ccccc2)[nH]1 + chlorine (ClCl): 29.7, 28.9
CC(=O)Nc1ccc(C)[nH]1 + toluene (Cc1ccccc1) → CC(=O)Nc1ccc(Cc2ccccc2)[nH]1 + methane (C): -2.9, 0.8
acetic acid (CC(=O)O) + Nc1ccc(F)[nH]1 → CC(=O)Nc1ccc(F)[nH]1 + water (O): -5.6, -3.5
CC(=O)Nc1[nH]c(F)cc1[N+](=O)[O-] + water (O) → CC(=O)Nc1ccc(F)[nH]1 + nitric acid (O[N+](=O)[O-]): 36.0, 34.0
CC(=O)Nc1[nH]c(F)cc1Cl + hydrogen chloride (Cl) → CC(=O)Nc1ccc(F)[nH]1 + chlorine (ClCl): 27.9, 27.5
ethane (CC) + O=CNc1ccc(F)[nH]1 → CC(=O)Nc1ccc(F)[nH]1 + methane (C): -9.2, -9.0
ethane (CC) + CC(=O)Nc1ccc(OC=O)[nH]1 → CC(=O)Nc1ccc(OC(C)=O)[nH]1 + methane (C): -10.0, -9.8
CC(=O)Oc1ccc(NC(=O)CCl)[nH]1 + hydrogen chloride (Cl) → CC(=O)Nc1ccc(OC(C)=O)[nH]1 + chlorine (ClCl): 26.7, 25.3
acetic acid (CC(=O)O) + CC(=O)Oc1ccc(N)[nH]1 → CC(=O)Nc1ccc(OC(C)=O)[nH]1 + water (O): -4.7, -2.5
CC(=O)Nc1cc([N+](=O)[O-])c(OC(C)=O)[nH]1 + water (O) → CC(=O)Nc1ccc(OC(C)=O)[nH]1 + nitric acid (O[N+](=O)[O-]): 30.8, 28.8
CC(=O)Nc1[nH]c(S)cc1[N+](=O)[O-] + water (O) → CC(=O)Nc1ccc(S)[nH]1 + nitric acid (O[N+](=O)[O-]): 36.0, 34.1
CC(=O)Nc1cc([N+](=O)[O-])c(S)[nH]1 + water (O) → CC(=O)Nc1ccc(S)[nH]1 + nitric acid (O[N+](=O)[O-]): 30.6, 28.9
ethane (CC) + O=CNc1ccc(S)[nH]1 → CC(=O)Nc1ccc(S)[nH]1 + methane (C): -9.2, -9.1
O=C(CCl)Nc1ccc(S)[nH]1 + hydrogen chloride (Cl) → CC(=O)Nc1ccc(S)[nH]1 + chlorine (ClCl): 26.6, 25.3
acetic acid (CC(=O)O) + Nc1ccc[nH]1 → CC(=O)Nc1ccc[nH]1 + water (O): -6.1, -3.9
CC(=O)Nc1cc([N+](=O)[O-])c[nH]1 + water (O) → CC(=O)Nc1ccc[nH]1 + nitric acid (O[N+](=O)[O-]): 31.4, 30.0
CC(=O)Nc1[nH]ccc1[N+](=O)[O-] + water (O) → CC(=O)Nc1ccc[nH]1 + nitric acid (O[N+](=O)[O-]): 37.0, 35.0
CC(=O)Nc1ccc(Cl)[nH]1 + hydrogen chloride (Cl) → CC(=O)Nc1ccc[nH]1 + chlorine (ClCl): 26.6, 26.4
CC(=O)Oc1cc(Cl)c(-c2ccc(C)cc2)[nH]1 + hydrogen chloride (Cl) → CC(=O)Oc1ccc(-c2ccc(C)cc2)[nH]1 + chlorine (ClCl): 26.9, 26.3
CC(=O)Oc1ccc(-c2ccc(C)c(Cl)c2)[nH]1 + hydrogen chloride (Cl) → CC(=O)Oc1ccc(-c2ccc(C)cc2)[nH]1 + chlorine (ClCl): 30.4, 29.1
CC(=O)Oc1ccc(-c2ccc(C)c([N+](=O)[O-])c2)[nH]1 + water (O) → CC(=O)Oc1ccc(-c2ccc(C)cc2)[nH]1 + nitric acid (O[N+](=O)[O-]): 29.0, 26.5
CC(=O)Oc1ccc(-c2ccc(C)cc2[N+](=O)[O-])[nH]1 + water (O) → CC(=O)Oc1ccc(-c2ccc(C)cc2)[nH]1 + nitric acid (O[N+](=O)[O-]): 26.3, 24.3
CC(=O)Oc1ccc(C(C)=NO)[nH]1 + water (O) → CC(=O)Oc1ccc(C(C)=O)[nH]1 + hydroxylamine (NO): 9.2, 6.9
CC(=O)c1ccc(OC(=O)CCl)[nH]1 + hydrogen chloride (Cl) → CC(=O)Oc1ccc(C(C)=O)[nH]1 + chlorine (ClCl): 21.9, 21.1
CN=C(C)c1ccc(OC(C)=O)[nH]1 + water (O) → CC(=O)Oc1ccc(C(C)=O)[nH]1 + methylamine (CN): -0.1, -1.3
CC(=O)Oc1ccc(C(C)(O)C#N)[nH]1 → CC(=O)Oc1ccc(C(C)=O)[nH]1 + hydrogen cyanide (C#N): 2.3, -9.4
CC(=O)Oc1cc(Cl)c(C(N)=O)[nH]1 + hydrogen chloride (Cl) → CC(=O)Oc1ccc(C(N)=O)[nH]1 + chlorine (ClCl): 28.2, 27.6
NC(=O)c1ccc(OC(=O)CCl)[nH]1 + hydrogen chloride (Cl) → CC(=O)Oc1ccc(C(N)=O)[nH]1 + chlorine (ClCl): 22.0, 21.1
CC(=O)Oc1ccc(C(=O)O)[nH]1 + ammonia (N) → CC(=O)Oc1ccc(C(N)=O)[nH]1 + water (O): -0.6, -1.1
CC(=O)Oc1[nH]c(C(N)=O)cc1[N+](=O)[O-] + water (O) → CC(=O)Oc1ccc(C(N)=O)[nH]1 + nitric acid (O[N+](=O)[O-]): 28.7, 27.0
CC(=O)Oc1ccc(CCl)[nH]1 + hydrogen chloride (Cl) → CC(=O)Oc1ccc(C)[nH]1 + chlorine (ClCl): 27.7, 27.1
acetic acid (CC(=O)O) + Cc1ccc(O)[nH]1 → CC(=O)Oc1ccc(C)[nH]1 + water (O): -0.1, 1.5
CC(=O)Oc1[nH]c(C)cc1[N+](=O)[O-] + water (O) → CC(=O)Oc1ccc(C)[nH]1 + nitric acid (O[N+](=O)[O-]): 29.6, 28.1
CC(=O)Oc1cc([N+](=O)[O-])c(C)[nH]1 + water (O) → CC(=O)Oc1ccc(C)[nH]1 + nitric acid (O[N+](=O)[O-]): 32.0, 30.4
ethane (CC) + O=COc1ccc(C2CC2)[nH]1 → CC(=O)Oc1ccc(C2CC2)[nH]1 + methane (C): -10.3, -10.1
O=C(CCl)Oc1ccc(C2CC2)[nH]1 + hydrogen chloride (Cl) → CC(=O)Oc1ccc(C2CC2)[nH]1 + chlorine (ClCl): 22.4, 21.5
CC(=O)Oc1[nH]c(C2CC2)cc1[N+](=O)[O-] + water (O) → CC(=O)Oc1ccc(C2CC2)[nH]1 + nitric acid (O[N+](=O)[O-]): 29.6, 28.1
CC(=O)Oc1ccc(C(C)C)[nH]1 → CC(=O)Oc1ccc(C2CC2)[nH]1 + hydrogen ([H][H]): 37.0, 29.1